# Conformers of O/N=C(\CS)c1cccs1 (computed, gas phase, atoms numbered as in the SMILES, hydrogens last, from a machine-learned potential, ±0.004 eV)

{"conformer": "1", "shape": "H11-O1-N2-C3 178°; N2-C3-C4-S5 85°; C3-C4-S5-H14 -64°; N2-C3-C6-C7 -174°", "energy_above_the_lowest_ev": 0.000}
{"conformer": "2", "shape": "H11-O1-N2-C3 -178°; N2-C3-C4-S5 -85°; C3-C4-S5-H14 65°; N2-C3-C6-C7 -3°", "energy_above_the_lowest_ev": 0.057}
{"conformer": "3", "shape": "H11-O1-N2-C3 -179°; N2-C3-C4-S5 -95°; C3-C4-S5-H14 -65°; N2-C3-C6-C7 14°", "energy_above_the_lowest_ev": 0.077}
{"conformer": "4", "shape": "H11-O1-N2-C3 180°; N2-C3-C4-S5 99°; C3-C4-S5-H14 -176°; N2-C3-C6-C7 -173°", "energy_above_the_lowest_ev": 0.083}
{"conformer": "5", "shape": "H11-O1-N2-C3 -179°; N2-C3-C4-S5 -94°; C3-C4-S5-H14 -174°; N2-C3-C6-C7 1°", "energy_above_the_lowest_ev": 0.158}